## Bonds broken and formed, calculated (gas phase, 298.15 K, bond dissociation enthalpies in kJ/mol, machine-learned potential, ±2 kJ/mol)

N#CCC1CCCO1 + hydrogen peroxide, OO -> N#CC(O)C1CCCO1 + water, O
Broken: C-H in N#CCC1CCCO1 395.7, O-O in hydrogen peroxide, OO 209.5
Formed: C-O in N#CC(O)C1CCCO1 367.6, H-O in water, O 496.4
ΔH = 605.2 - 864.0 = -258.8 kJ/mol

NC(=O)C1CCCO1 + hydrogen bromide, Br -> BrC1CCCO1 + formamide, NC=O
Broken: C-C in NC(=O)C1CCCO1 353.9, Br-H in hydrogen bromide, Br 364.7
Formed: C-Br in BrC1CCCO1 291.4, C-H in formamide, NC=O 392.6
ΔH = 718.6 - 684.0 = 34.6 kJ/mol

O=CC1CCCO1 + hydrogen fluoride, F -> O=CF + tetrahydrofuran, C1CCOC1
Broken: C-C in O=CC1CCCO1 325.2, F-H in hydrogen fluoride, F 570.3
Formed: C-F in O=CF 504.0, C-H in tetrahydrofuran, C1CCOC1 390.2
ΔH = 895.5 - 894.2 = 1.3 kJ/mol